## Computed electron affinities of radicals (isolated molecules, 298.15 K, ±1.8 kJ/mol)

{"radical": "CSC1[CH]C(=O)N1", "anion": "CSC1[CH-]C(=O)N1", "electron_affinity_kj_per_mol": 203.6}
{"radical": "NCCC([O])CCl", "anion": "NCCC([O-])CCl", "electron_affinity_kj_per_mol": 244.4}
{"radical": "CSC1CC(=O)[N]1", "anion": "CSC1CC(=O)[N-]1", "electron_affinity_kj_per_mol": 296.5}